Bond dissociation enthalpy by substituent (computed, gas phase, 298.15 K, ±0.6 kcal/mol):

substituent	molecule	product	bond dissociation enthalpy (kcal/mol)
H	O=[N+]([O-])c1ccc(CCO)cc1	[O]CCc1ccc([N+](=O)[O-])cc1 + [H]	105.7
amino	NC(O)Cc1ccc([N+](=O)[O-])cc1	NC([O])Cc1ccc([N+](=O)[O-])cc1 + [H]	106.1
cyclobutyl	O=[N+]([O-])c1ccc(CC(O)C2CCC2)cc1	[O]C(Cc1ccc([N+](=O)[O-])cc1)C1CCC1 + [H]	106.2
ethyl	CCC(O)Cc1ccc([N+](=O)[O-])cc1	CCC([O])Cc1ccc([N+](=O)[O-])cc1 + [H]	106.8
hydroxymethyl	O=[N+]([O-])c1ccc(CC(O)CO)cc1	[O]C(CO)Cc1ccc([N+](=O)[O-])cc1 + [H]	106.9
methoxy	COC(O)Cc1ccc([N+](=O)[O-])cc1	COC([O])Cc1ccc([N+](=O)[O-])cc1 + [H]	107.1
propargyl	C#CCC(O)Cc1ccc([N+](=O)[O-])cc1	C#CCC([O])Cc1ccc([N+](=O)[O-])cc1 + [H]	107.2
aminomethyl	NCC(O)Cc1ccc([N+](=O)[O-])cc1	NCC([O])Cc1ccc([N+](=O)[O-])cc1 + [H]	107.9

substituent	molecule	product	bond dissociation enthalpy (kcal/mol)
isopropyl	CC(C)C(N)C(=O)OCF	CC(C)C(N)C(=O)O[CH]F + [H]	100.9
fluoro	NC(F)C(=O)OCF	NC(F)C(=O)O[CH]F + [H]	101.7
acetyl	CC(=O)C(N)C(=O)OCF	CC(=O)C(N)C(=O)O[CH]F + [H]	101.7
tert-butyl	CC(C)(C)C(N)C(=O)OCF	CC(C)(C)C(N)C(=O)O[CH]F + [H]	101.7
aminomethyl	NCC(N)C(=O)OCF	NCC(N)C(=O)O[CH]F + [H]	101.7
mercapto	NC(S)C(=O)OCF	NC(S)C(=O)O[CH]F + [H]	101.8
benzyl	NC(Cc1ccccc1)C(=O)OCF	NC(Cc1ccccc1)C(=O)O[CH]F + [H]	101.8
phenyl	NC(C(=O)OCF)c1ccccc1	NC(C(=O)O[CH]F)c1ccccc1 + [H]	101.8
ethynyl	C#CC(N)C(=O)OCF	C#CC(N)C(=O)O[CH]F + [H]	101.9
methoxycarbonyl	COC(=O)C(N)C(=O)OCF	COC(=O)C(N)C(=O)O[CH]F + [H]	102.0
chloro	NC(Cl)C(=O)OCF	NC(Cl)C(=O)O[CH]F + [H]	102.0
amino	NC(N)C(=O)OCF	NC(N)C(=O)O[CH]F + [H]	102.1
bromo	NC(Br)C(=O)OCF	NC(Br)C(=O)O[CH]F + [H]	102.1
methylsulfonyl	CS(=O)(=O)C(N)C(=O)OCF	CS(=O)(=O)C(N)C(=O)O[CH]F + [H]	102.1
nitro	NC(C(=O)OCF)[N+](=O)[O-]	NC(C(=O)O[CH]F)[N+](=O)[O-] + [H]	102.2
formyl	NC(C=O)C(=O)OCF	NC(C=O)C(=O)O[CH]F + [H]	102.2
hydroxymethyl	NC(CO)C(=O)OCF	NC(CO)C(=O)O[CH]F + [H]	102.3
carboxy	NC(C(=O)O)C(=O)OCF	NC(C(=O)O)C(=O)O[CH]F + [H]	102.5
trifluoromethyl	NC(C(=O)OCF)C(F)(F)F	NC(C(=O)O[CH]F)C(F)(F)F + [H]	102.5
acetamido	CC(=O)NC(N)C(=O)OCF	CC(=O)NC(N)C(=O)O[CH]F + [H]	103.0